Electron affinities of radicals, calculated (isolated molecules, 298.15 K, from a machine-learned potential, ±0.5 kcal/mol)

{"radical": "COC(=O)c1cnccc1[S]", "anion": "COC(=O)c1cnccc1[S-]", "electron_affinity_kcal_per_mol": 67.3}
{"radical": "CN(C)COCC[O]", "anion": "CN(C)COCC[O-]", "electron_affinity_kcal_per_mol": 49.5}
{"radical": "[CH2]C(=O)OC1COC(Cc2ccccc2)C1", "anion": "[CH2-]C(=O)OC1COC(Cc2ccccc2)C1", "electron_affinity_kcal_per_mol": 44.5}
{"radical": "CC#C[C]1C(=O)NC(=O)C1C#N", "anion": "CC#C[C-]1C(=O)NC(=O)C1C#N", "electron_affinity_kcal_per_mol": 63.8}
{"radical": "CC#CC1[C](C#N)C(=O)NC1=O", "anion": "CC#CC1C(=O)NC(=O)[C-]1C#N", "electron_affinity_kcal_per_mol": 74.5}
{"radical": "O=C([CH]S)OCC1CC1", "anion": "O=C([CH-]S)OCC1CC1", "electron_affinity_kcal_per_mol": 39.5}
{"radical": "O=C(C[S])OCC1CC1", "anion": "O=C(C[S-])OCC1CC1", "electron_affinity_kcal_per_mol": 56.5}